# Heats of reaction (computed, gas phase, 298.15 K, machine-learned potential, ±0.7 kcal/mol)

reaction	heat of reaction (kcal/mol)	Gibbs energy of reaction (kcal/mol)
CC(=O)NCC(C)C#N + ClCl (chlorine) ⇌ CC(=O)NCC(C)(Cl)C#N + Cl (hydrogen chloride)	-26.1	-25.2
CC(=O)NCC(C)C#N + C (methane) ⇌ C#N (hydrogen cyanide) + CC(=O)NCC(C)C	10.3	9.8
CC(=O)NCC(C)C#N + O (water) ⇌ CC(=O)O (acetic acid) + CC(C#N)CN	6.4	5.2
CC(=O)NCC(C)C#N + O (water) ⇌ CC(=O)NCC(C)C(N)=O	-18.4	-7.4
CC(=O)NCC(C)C(C)=O + NO (hydroxylamine) ⇌ CC(=O)NCC(C)C(C)=NO + O (water)	-10.3	-8.5
CC(=O)NCC(C)C(C)=O + C (methane) ⇌ CC(=O)C(C)C + CNC(C)=O (N-methylacetamide)	7.2	3.9
CC(=O)NCC(C)C(C)=O + ClCl (chlorine) ⇌ CC(=O)NCC(C)C(=O)CCl + Cl (hydrogen chloride)	-24.8	-23.9
CC(=O)NCC(C)C(F)(F)F + C (methane) ⇌ CC (ethane) + CC(=O)NCCC(F)(F)F	4.3	3.2
CC(=O)NCC(C)C(F)(F)F + O (water) ⇌ CC(=O)O (acetic acid) + CC(CN)C(F)(F)F	6.5	5.0
CC(=O)NCC(C)C(F)(F)F + ClCl (chlorine) ⇌ CC(=O)NCC(CCl)C(F)(F)F + Cl (hydrogen chloride)	-25.8	-25.2
CC(=O)NCC(C)C(F)(F)F + ClCl (chlorine) ⇌ CC(=O)NC(Cl)C(C)C(F)(F)F + Cl (hydrogen chloride)	-27.8	-27.1
CC(=O)NCC(C)C(N)=O + C (methane) ⇌ CC (ethane) + CC(=O)NCCC(N)=O	3.7	2.9
CC(=O)NCC(C)C(N)=O + C (methane) ⇌ CC(=O)NCC(C)C + NC=O (formamide)	10.6	8.3
CC(=O)NCC(C)C(N)=O + ClCl (chlorine) ⇌ CC(CNC(=O)CCl)C(N)=O + Cl (hydrogen chloride)	-26.7	-25.4
CC(=O)NCC(C)C(N)=O + ClCl (chlorine) ⇌ CC(=O)NC(Cl)C(C)C(N)=O + Cl (hydrogen chloride)	-31.9	-30.5